# Isomers, computed (isolated molecules, 298.15 K, ±1 kJ/mol)

## C10H11N3O2S

isomer: enthalpy above the lowest of these (kJ/mol)
- CCO/C(=C/Oc1nncs1)c1cc[nH]c1: 0
- CCO/C(=C\Oc1nncs1)c1cc[nH]c1: 7

## C5H10O3S

- CC/C=C/OS(C)(=O)=O: 2
- CC/C=C\OS(C)(=O)=O: 0

## C10H10N2O5

- COCC(=O)O/N=C\c1ccc([N+](=O)[O-])cc1: 10
- COCC(=O)O/N=C/c1ccc([N+](=O)[O-])cc1: 0

## C9H15N

- C=CC[C@@H]1C[C@@H]1/C=C/CN: 7
- C=CC[C@@H]1C[C@H]1/C=C\CN: 7
- C=CC[C@@H]1C[C@@H]1/C=C\CN: 10
- C=CC[C@@H]1C[C@H]1/C=C/CN: 0